A relaxed molecule, calculated positions (Å). Atoms in the order of the SMILES, hydrogens last

## C/N=C(\Cc1ccco1)C(F)(F)F

{"atoms": ["C", "N", "C", "C", "C", "C", "C", "C", "O", "C", "F", "F", "F", "H", "H", "H", "H", "H", "H", "H", "H"],
 "positions": [[1.044, -0.945, -2.036], [0.381, -1.803, -1.073], [0.315, -1.459, 0.141], [0.852, -0.21, 0.8], [0.004, 0.977, 0.498], [-1.101, 1.175, -0.262], [-1.423, 2.568, -0.144], [-0.489, 3.1, 0.675], [0.395, 2.145, 1.079], [-0.389, -2.418, 1.084], [0.483, -2.886, 1.993], [-0.938, -3.451, 0.477], [-1.35, -1.773, 1.764], [1.841, -1.522, -2.503], [1.449, -0.017, -1.631], [0.325, -0.702, -2.816], [0.903, -0.358, 1.879], [1.873, -0.03, 0.459], [-1.624, 0.426, -0.829], [-2.239, 3.093, -0.607], [-0.312, 4.09, 1.055]]}

Bonds of each atom but hydrogen, with their lengths:
C1: N2 1.450, H14 1.089, H15 1.091, H16 1.088
N2: C1 1.450, C3 1.264
C3: N2 1.264, C4 1.511, C10 1.518
C4: C3 1.511, C5 1.490, H17 1.090, H18 1.091
C5: C4 1.490, C6 1.356, O9 1.362
C6: C5 1.356, C7 1.435, H19 1.075
C7: C6 1.435, C8 1.351, H20 1.075
C8: C7 1.351, O9 1.363, H21 1.075
O9: C5 1.362, C8 1.363
C10: C3 1.518, F11 1.344, F12 1.318, F13 1.342
F11: C10 1.344
F12: C10 1.318
F13: C10 1.342

N2=C3 E: C1 and C10 on opposite sides